# Calculated enthalpies of isomers (gas phase, 298.15 K)

## C7H10O5 (±0.9 kJ/mol)

| isomer | enthalpy above the lowest of these (kJ/mol) |
| --- | --- |
| COC(=O)[C@H]1C[C@@H](OC)OC1=O | 8 |
| COC(=O)[C@H]1C[C@H](OC)OC1=O | 0 |

## C9H8OS (±2 kJ/mol)

| isomer | enthalpy above the lowest of these (kJ/mol) |
| --- | --- |
| CC#Cc1ccc([C@H]2CO2)s1 | 273 |
| C#CCOc1cccc(S)c1 | 212 |
| C#CCCC(=O)c1cccs1 | 169 |
| O=C[C@H]1C=C(c2cccs2)C1 | 160 |
| C1=CC(c2cccs2)C=CO1 | 125 |
| COc1scc2ccccc12 | 73 |
| Cc1ccc(-c2ccco2)s1 | 50 |
| O=C[C@H]1CSc2ccccc21 | 0 |

## C9H15ClO (±0.9 kJ/mol)

| isomer | enthalpy above the lowest of these (kJ/mol) |
| --- | --- |
| CC(C)(C)[C@H](C=O)/C=C\CCl | 6 |
| CC(C)(C)[C@H](C=O)/C=C/CCl | 0 |

## C6H8F2N2O3 (±1 kJ/mol)

| isomer | enthalpy above the lowest of these (kJ/mol) |
| --- | --- |
| CC(=O)NCC(=O)O/N=C\C(F)F | 9 |
| CC(=O)NCC(=O)O/N=C/C(F)F | 0 |

## C13H18N2O4S2 (±4 kJ/mol)

| isomer | enthalpy above the lowest of these (kJ/mol) |
| --- | --- |
| C[C@](Cc1cscn1)(NO)OCSc1coc(CCO)c1 | 325 |
| COC(=O)c1c(S(C)(=O)=O)ccc2c1N(CN)CSCC2 | 117 |
| CCO[C@H]1C[C@H](C(=O)OC)c2nc(C(N)=O)sc2[C@@H]1SC | 0 |

## C11H12F3NO (±3 kJ/mol)

| isomer | enthalpy above the lowest of these (kJ/mol) |
| --- | --- |
| N=C(CCCO)c1ccc(C(F)(F)F)cc1 | 93 |
| Nc1ccc(C[C@H](CC=O)C(F)(F)F)cc1 | 53 |
| Cc1ccc(CNC(=O)CC(F)(F)F)cc1 | 0 |